Calculated positions (Å) and forces (eV/Å, ±0.009), a distorted molecule. Atoms in the order of the SMILES, hydrogens last

S=C(CC1CCC1)OCC1CC1

Energy above the relaxed shape: 0.373 eV

28
positions, forces
S -1.904 -2.159 1.796 1.302 3.459 -1.414
C -1.316 -0.577 1.181 -1.009 -2.627 0.677
C -0.720 0.501 2.039 -0.144 -0.263 0.129
C 0.800 0.414 2.025 0.080 -0.049 0.001
C 1.566 0.730 0.721 -0.012 -0.002 -0.028
C 2.645 1.423 1.581 -0.001 -0.037 0.005
C 1.598 1.546 2.709 -0.020 0.021 0.002
O -1.284 -0.209 -0.097 -0.101 -0.412 0.736
C -1.733 -1.150 -1.088 -0.092 -0.138 -0.149
C -1.520 -0.533 -2.427 -0.003 0.016 -0.018
C -1.261 -1.460 -3.583 0.016 -0.014 0.022
C -0.152 -0.602 -3.042 -0.015 -0.002 -0.006
H -1.026 1.473 1.649 -0.028 -0.030 -0.031
H -1.090 0.386 3.056 0.003 -0.005 -0.014
H 1.113 -0.555 2.419 -0.011 0.003 -0.006
H 1.013 1.450 0.116 0.013 -0.001 0.008
H 1.865 -0.104 0.088 -0.006 0.007 0.009
H 3.440 0.730 1.854 -0.011 0.006 -0.001
H 3.088 2.339 1.198 0.002 0.010 0.000
H 1.921 1.393 3.736 -0.008 -0.004 -0.005
H 1.056 2.490 2.640 0.004 0.009 0.004
H -1.161 -2.073 -0.978 0.006 0.025 0.037
H -2.780 -1.381 -0.893 0.029 0.021 0.037
H -2.105 0.352 -2.633 -0.001 -0.010 0.006
H -1.226 -2.519 -3.372 0.002 0.015 -0.005
H -1.686 -1.202 -4.539 -0.002 0.008 -0.002
H 0.623 -1.086 -2.466 0.006 -0.004 0.003
H 0.176 0.236 -3.636 0.003 -0.001 0.005